Bond strengths, computed (isolated molecules, 298.15 K, machine-learned potential, ±0.6 kcal/mol)

**CS(=O)(=O)CNS(=O)(=O)c1cccc(C#N)c1**

bond: radicals formed, bond dissociation enthalpy (kcal/mol)
- C-C: CS(=O)(=O)CNS(=O)(=O)c1c[c]ccc1 + [C]#N, 131.9
- C-H: CS(=O)(=O)CNS(=O)(=O)c1[c]c(C#N)ccc1 + hydrogen atom ([H]), 116.0
- C-H: CS(=O)(=O)CNS(=O)(=O)c1cc[c]c(C#N)c1 + hydrogen atom ([H]), 115.1
- C-H: CS(=O)(=O)CNS(=O)(=O)c1[c]ccc(C#N)c1 + hydrogen atom ([H]), 115.0
- C-H: CS(=O)(=O)CNS(=O)(=O)c1c[c]cc(C#N)c1 + hydrogen atom ([H]), 114.1
- C-H: [CH2]S(=O)(=O)CNS(=O)(=O)c1cccc(C#N)c1 + hydrogen atom ([H]), 104.7
- N-H: CS(=O)(=O)C[N]S(=O)(=O)c1cccc(C#N)c1 + hydrogen atom ([H]), 103.5
- C-H: CS(=O)(=O)[CH]NS(=O)(=O)c1cccc(C#N)c1 + hydrogen atom ([H]), 93.7
- C-N: [CH2]S(C)(=O)=O + N#Cc1cccc(S([NH])(=O)=O)c1, 91.4
- C-S: CS(=O)(=O)CN[S](=O)=O + N#Cc1c[c]ccc1, 84.9
- N-S: CS(=O)(=O)C[NH] + N#Cc1cccc([S](=O)=O)c1, 74.5
- C-S: methyl radical ([CH3]) + N#Cc1cccc(S(=O)(=O)NC[S](=O)=O)c1, 73.0
- C-S: C[S](=O)=O + [CH2]NS(=O)(=O)c1cccc(C#N)c1, 65.9

**CS(=O)(=O)CNS(=O)(=O)c1cccc(C(=O)O)c1**

- C-H: CS(=O)(=O)CNS(=O)(=O)c1[c]c(C(=O)O)ccc1 + hydrogen atom ([H]), 115.2
- C-H: CS(=O)(=O)CNS(=O)(=O)c1[c]ccc(C(=O)O)c1 + hydrogen atom ([H]), 114.7
- C-H: CS(=O)(=O)CNS(=O)(=O)c1cc[c]c(C(=O)O)c1 + hydrogen atom ([H]), 114.5
- C-H: CS(=O)(=O)CNS(=O)(=O)c1c[c]cc(C(=O)O)c1 + hydrogen atom ([H]), 113.8
- O-H: CS(=O)(=O)CNS(=O)(=O)c1cccc(C([O])=O)c1 + hydrogen atom ([H]), 110.6
- C-O: CS(=O)(=O)CNS(=O)(=O)c1cccc([C]=O)c1 + hydroxyl radical ([OH]), 110.3
- C-C: CS(=O)(=O)CNS(=O)(=O)c1c[c]ccc1 + O=[C]O, 106.4
- C-H: [CH2]S(=O)(=O)CNS(=O)(=O)c1cccc(C(=O)O)c1 + hydrogen atom ([H]), 104.6
- N-H: CS(=O)(=O)C[N]S(=O)(=O)c1cccc(C(=O)O)c1 + hydrogen atom ([H]), 103.7
- C-H: CS(=O)(=O)[CH]NS(=O)(=O)c1cccc(C(=O)O)c1 + hydrogen atom ([H]), 93.6
- C-N: [CH2]S(C)(=O)=O + [NH]S(=O)(=O)c1cccc(C(=O)O)c1, 91.5
- C-S: CS(=O)(=O)CN[S](=O)=O + O=C(O)c1c[c]ccc1, 85.9
- N-S: CS(=O)(=O)C[NH] + O=C(O)c1cccc([S](=O)=O)c1, 74.3
- C-S: methyl radical ([CH3]) + O=C(O)c1cccc(S(=O)(=O)NC[S](=O)=O)c1, 70.9
- C-S: C[S](=O)=O + [CH2]NS(=O)(=O)c1cccc(C(=O)O)c1, 66.2

**CS(=O)(=O)CNS(=O)(=O)c1cccc(C2CC2)c1**

- C-H: CS(=O)(=O)CNS(=O)(=O)c1[c]ccc(C2CC2)c1 + hydrogen atom ([H]), 115.0
- C-C: CS(=O)(=O)CNS(=O)(=O)c1c[c]ccc1 + [CH]1CC1, 114.0
- C-H: CS(=O)(=O)CNS(=O)(=O)c1[c]c(C2CC2)ccc1 + hydrogen atom ([H]), 113.7
- C-H: CS(=O)(=O)CNS(=O)(=O)c1c[c]cc(C2CC2)c1 + hydrogen atom ([H]), 113.2
- C-H: CS(=O)(=O)CNS(=O)(=O)c1cc[c]c(C2CC2)c1 + hydrogen atom ([H]), 112.6
- C-H: CS(=O)(=O)CNS(=O)(=O)c1cccc(C2[CH]C2)c1 + hydrogen atom ([H]), 108.7
- N-H: CS(=O)(=O)C[N]S(=O)(=O)c1cccc(C2CC2)c1 + hydrogen atom ([H]), 104.9
- C-H: [CH2]S(=O)(=O)CNS(=O)(=O)c1cccc(C2CC2)c1 + hydrogen atom ([H]), 104.7
- C-H: CS(=O)(=O)CNS(=O)(=O)c1cccc([C]2CC2)c1 + hydrogen atom ([H]), 98.0
- C-H: CS(=O)(=O)[CH]NS(=O)(=O)c1cccc(C2CC2)c1 + hydrogen atom ([H]), 93.3
- C-N: [CH2]S(C)(=O)=O + [NH]S(=O)(=O)c1cccc(C2CC2)c1, 91.6
- C-S: CS(=O)(=O)CN[S](=O)=O + [c]1cccc(C2CC2)c1, 87.2
- N-S: CS(=O)(=O)C[NH] + O=[S](=O)c1cccc(C2CC2)c1, 74.2
- C-S: methyl radical ([CH3]) + O=[S](=O)CNS(=O)(=O)c1cccc(C2CC2)c1, 72.8
- C-S: C[S](=O)=O + [CH2]NS(=O)(=O)c1cccc(C2CC2)c1, 66.6

**CS(=O)(=O)CNS(=O)(=O)c1cccc(CN)c1**

- C-H: CS(=O)(=O)CNS(=O)(=O)c1[c]ccc(CN)c1 + hydrogen atom ([H]), 114.8
- C-H: CS(=O)(=O)CNS(=O)(=O)c1[c]c(CN)ccc1 + hydrogen atom ([H]), 114.1
- C-H: CS(=O)(=O)CNS(=O)(=O)c1c[c]cc(CN)c1 + hydrogen atom ([H]), 113.2
- C-H: CS(=O)(=O)CNS(=O)(=O)c1cc[c]c(CN)c1 + hydrogen atom ([H]), 113.1
- C-H: [CH2]S(=O)(=O)CNS(=O)(=O)c1cccc(CN)c1 + hydrogen atom ([H]), 104.9
- N-H: CS(=O)(=O)C[N]S(=O)(=O)c1cccc(CN)c1 + hydrogen atom ([H]), 104.4
- N-H: CS(=O)(=O)CNS(=O)(=O)c1cccc(C[NH])c1 + hydrogen atom ([H]), 100.3
- C-C: CS(=O)(=O)CNS(=O)(=O)c1c[c]ccc1 + [CH2]N, 96.7
- C-N: [CH2]S(C)(=O)=O + [NH]S(=O)(=O)c1cccc(CN)c1, 92.2
- C-H: CS(=O)(=O)[CH]NS(=O)(=O)c1cccc(CN)c1 + hydrogen atom ([H]), 91.6
- C-S: CS(=O)(=O)CN[S](=O)=O + NCc1c[c]ccc1, 87.5
- C-H: CS(=O)(=O)CNS(=O)(=O)c1cccc([CH]N)c1 + hydrogen atom ([H]), 79.5
- N-S: CS(=O)(=O)C[NH] + NCc1cccc([S](=O)=O)c1, 74.3
- C-N: [CH2]c1cccc(S(=O)(=O)NCS(C)(=O)=O)c1 + amino radical ([NH2]), 74.1
- C-S: methyl radical ([CH3]) + NCc1cccc(S(=O)(=O)NC[S](=O)=O)c1, 70.4
- C-S: C[S](=O)=O + [CH2]NS(=O)(=O)c1cccc(CN)c1, 66.8

**CS(=O)(=O)CNS(=O)(=O)c1cccc(CO)c1**

- C-H: CS(=O)(=O)CNS(=O)(=O)c1[c]ccc(CO)c1 + hydrogen atom ([H]), 115.2
- C-H: CS(=O)(=O)CNS(=O)(=O)c1[c]c(CO)ccc1 + hydrogen atom ([H]), 114.8
- C-H: CS(=O)(=O)CNS(=O)(=O)c1c[c]cc(CO)c1 + hydrogen atom ([H]), 113.4
- C-H: CS(=O)(=O)CNS(=O)(=O)c1cc[c]c(CO)c1 + hydrogen atom ([H]), 113.4
- O-H: CS(=O)(=O)CNS(=O)(=O)c1cccc(C[O])c1 + hydrogen atom ([H]), 105.8
- C-H: [CH2]S(=O)(=O)CNS(=O)(=O)c1cccc(CO)c1 + hydrogen atom ([H]), 104.0
- N-H: CS(=O)(=O)C[N]S(=O)(=O)c1cccc(CO)c1 + hydrogen atom ([H]), 103.8
- C-C: CS(=O)(=O)CNS(=O)(=O)c1c[c]ccc1 + [CH2]O, 100.1
- C-N: [CH2]S(C)(=O)=O + [NH]S(=O)(=O)c1cccc(CO)c1, 91.7
- C-H: CS(=O)(=O)[CH]NS(=O)(=O)c1cccc(CO)c1 + hydrogen atom ([H]), 90.2
- C-S: CS(=O)(=O)CN[S](=O)=O + OCc1c[c]ccc1, 86.9
- C-H: CS(=O)(=O)CNS(=O)(=O)c1cccc([CH]O)c1 + hydrogen atom ([H]), 83.0
- C-O: [CH2]c1cccc(S(=O)(=O)NCS(C)(=O)=O)c1 + hydroxyl radical ([OH]), 81.8
- N-S: CS(=O)(=O)C[NH] + O=[S](=O)c1cccc(CO)c1, 74.4
- C-S: methyl radical ([CH3]) + O=[S](=O)CNS(=O)(=O)c1cccc(CO)c1, 71.3
- C-S: C[S](=O)=O + [CH2]NS(=O)(=O)c1cccc(CO)c1, 67.0

**CS(=O)(=O)CNS(=O)(=O)c1cccc(O)c1**

- C-H: CS(=O)(=O)CNS(=O)(=O)c1[c]ccc(O)c1 + hydrogen atom ([H]), 115.2
- C-H: CS(=O)(=O)CNS(=O)(=O)c1[c]c(O)ccc1 + hydrogen atom ([H]), 115.0
- C-H: CS(=O)(=O)CNS(=O)(=O)c1cc[c]c(O)c1 + hydrogen atom ([H]), 114.0
- C-H: CS(=O)(=O)CNS(=O)(=O)c1c[c]cc(O)c1 + hydrogen atom ([H]), 113.4
- C-O: CS(=O)(=O)CNS(=O)(=O)c1c[c]ccc1 + hydroxyl radical ([OH]), 112.1
- C-H: [CH2]S(=O)(=O)CNS(=O)(=O)c1cccc(O)c1 + hydrogen atom ([H]), 104.9
- N-H: CS(=O)(=O)C[N]S(=O)(=O)c1cccc(O)c1 + hydrogen atom ([H]), 103.7
- C-N: [CH2]S(C)(=O)=O + [NH]S(=O)(=O)c1cccc(O)c1, 93.7
- C-H: CS(=O)(=O)[CH]NS(=O)(=O)c1cccc(O)c1 + hydrogen atom ([H]), 93.4
- O-H: CS(=O)(=O)CNS(=O)(=O)c1cccc([O])c1 + hydrogen atom ([H]), 90.4
- C-S: CS(=O)(=O)CN[S](=O)=O + Oc1c[c]ccc1, 86.6
- N-S: CS(=O)(=O)C[NH] + O=[S](=O)c1cccc(O)c1, 74.0
- C-S: methyl radical ([CH3]) + O=[S](=O)CNS(=O)(=O)c1cccc(O)c1, 72.5
- C-S: C[S](=O)=O + [CH2]NS(=O)(=O)c1cccc(O)c1, 66.4

**CS(=O)(=O)CNS(=O)(=O)c1cccc(S)c1**

- C-H: CS(=O)(=O)CNS(=O)(=O)c1[c]ccc(S)c1 + hydrogen atom ([H]), 115.2
- C-H: CS(=O)(=O)CNS(=O)(=O)c1[c]c(S)ccc1 + hydrogen atom ([H]), 114.3
- C-H: CS(=O)(=O)CNS(=O)(=O)c1cc[c]c(S)c1 + hydrogen atom ([H]), 113.4
- C-H: CS(=O)(=O)CNS(=O)(=O)c1c[c]cc(S)c1 + hydrogen atom ([H]), 113.4
- C-H: [CH2]S(=O)(=O)CNS(=O)(=O)c1cccc(S)c1 + hydrogen atom ([H]), 104.9
- N-H: CS(=O)(=O)C[N]S(=O)(=O)c1cccc(S)c1 + hydrogen atom ([H]), 104.1
- C-N: [CH2]S(C)(=O)=O + [NH]S(=O)(=O)c1cccc(S)c1, 93.9
- C-H: CS(=O)(=O)[CH]NS(=O)(=O)c1cccc(S)c1 + hydrogen atom ([H]), 93.4
- C-S: CS(=O)(=O)CNS(=O)(=O)c1c[c]ccc1 + sulfanyl radical ([SH]), 88.0
- C-S: CS(=O)(=O)CN[S](=O)=O + Sc1c[c]ccc1, 86.3
- S-H: CS(=O)(=O)CNS(=O)(=O)c1cccc([S])c1 + hydrogen atom ([H]), 81.8
- N-S: CS(=O)(=O)C[NH] + O=[S](=O)c1cccc(S)c1, 74.2
- C-S: methyl radical ([CH3]) + O=[S](=O)CNS(=O)(=O)c1cccc(S)c1, 70.6
- C-S: C[S](=O)=O + [CH2]NS(=O)(=O)c1cccc(S)c1, 66.3

**CS(=O)(=O)CNS(=O)(=O)c1cccc([N+](=O)[O-])c1**

- C-H: CS(=O)(=O)CNS(=O)(=O)c1[c]c([N+](=O)[O-])ccc1 + hydrogen atom ([H]), 116.9
- C-H: CS(=O)(=O)CNS(=O)(=O)c1cc[c]c([N+](=O)[O-])c1 + hydrogen atom ([H]), 116.1
- C-H: CS(=O)(=O)CNS(=O)(=O)c1[c]ccc([N+](=O)[O-])c1 + hydrogen atom ([H]), 115.3
- C-H: CS(=O)(=O)CNS(=O)(=O)c1c[c]cc([N+](=O)[O-])c1 + hydrogen atom ([H]), 114.1
- C-H: [CH2]S(=O)(=O)CNS(=O)(=O)c1cccc([N+](=O)[O-])c1 + hydrogen atom ([H]), 105.0
- N-H: CS(=O)(=O)C[N]S(=O)(=O)c1cccc([N+](=O)[O-])c1 + hydrogen atom ([H]), 103.7
- C-H: CS(=O)(=O)[CH]NS(=O)(=O)c1cccc([N+](=O)[O-])c1 + hydrogen atom ([H]), 93.8
- C-N: [CH2]S(C)(=O)=O + [NH]S(=O)(=O)c1cccc([N+](=O)[O-])c1, 91.5
- C-S: CS(=O)(=O)CN[S](=O)=O + O=[N+]([O-])c1c[c]ccc1, 84.8
- N-S: CS(=O)(=O)C[NH] + O=[N+]([O-])c1cccc([S](=O)=O)c1, 74.6
- C-S: methyl radical ([CH3]) + O=[N+]([O-])c1cccc(S(=O)(=O)NC[S](=O)=O)c1, 73.1
- C-N: CS(=O)(=O)CNS(=O)(=O)c1c[c]ccc1 + O=[N+][O-], 71.6
- C-S: C[S](=O)=O + [CH2]NS(=O)(=O)c1cccc([N+](=O)[O-])c1, 65.9